Vibrations (calculated, gas phase, harmonic):

**CC(C)C(=O)CCC(=O)c1ccc(C#N)cc1, C14H15NO2**

Vibrational wavenumbers, cm⁻¹: 18, 30, 37, 48, 72, 94, 109, 170, 198, 202, 215, 223, 262, 265, 308, 325, 359, 392, 406, 424, 487, 528, 548, 560, 568, 584, 641, 651, 724, 733, 775, 803, 849, 866, 897, 932, 944, 972, 984, 985, 1004, 1009, 1038, 1047, 1093, 1118, 1127, 1144, 1196, 1202, 1212, 1219, 1236, 1273, 1318, 1327, 1335, 1366, 1393, 1407, 1416, 1424, 1436, 1447, 1456, 1491, 1496, 1508, 1518, 1543, 1610, 1657, 1745, 1770, 2282, 3030, 3042, 3042, 3046, 3050, 3098, 3109, 3120, 3122, 3127, 3134, 3203, 3206, 3217, 3220
Zero-point energy: 680.8 kJ/mol
Entropy at 298.15 K (vibrations below 60 cm^-1 counted as 60): 552.1 J/(mol K)
Rotational constants (GHz): 1.466, 0.175, 0.171

**CC(C)C(=O)CCC(=O)c1ccc(N)cc1, C13H17NO2**

Vibrational wavenumbers, cm⁻¹: 23, 30, 42, 52, 83, 107, 133, 196, 210, 221, 257, 266, 278, 302, 323, 326, 364, 385, 416, 440, 486, 497, 553, 570, 574, 622, 643, 647, 733, 742, 776, 828, 842, 850, 898, 930, 942, 961, 978, 983, 994, 1007, 1031, 1047, 1089, 1096, 1119, 1144, 1146, 1194, 1202, 1213, 1241, 1280, 1319, 1326, 1335, 1362, 1367, 1393, 1406, 1416, 1423, 1448, 1456, 1471, 1489, 1495, 1507, 1517, 1558, 1627, 1652, 1671, 1729, 1770, 3026, 3037, 3041, 3044, 3051, 3097, 3109, 3118, 3120, 3131, 3132, 3176, 3177, 3203, 3209, 3577, 3684
Zero-point energy: 729.6 kJ/mol
Entropy at 298.15 K (vibrations below 60 cm^-1 counted as 60): 539.1 J/(mol K)
Rotational constants (GHz): 1.559, 0.208, 0.200

**CC(C)C(=O)CCC(=O)c1ccccc1, C13H16O2**

Vibrational wavenumbers, cm⁻¹: 25, 30, 42, 48, 82, 148, 150, 198, 213, 224, 262, 274, 311, 332, 374, 407, 418, 448, 492, 558, 572, 624, 640, 668, 701, 753, 761, 789, 864, 897, 930, 939, 952, 977, 984, 999, 1005, 1016, 1019, 1045, 1051, 1095, 1105, 1119, 1143, 1175, 1197, 1202, 1213, 1237, 1274, 1327, 1332, 1350, 1367, 1393, 1406, 1416, 1423, 1447, 1455, 1484, 1490, 1496, 1508, 1518, 1530, 1630, 1650, 1740, 1770, 3029, 3040, 3041, 3044, 3052, 3097, 3108, 3118, 3120, 3130, 3132, 3184, 3193, 3202, 3210, 3215
Zero-point energy: 685.6 kJ/mol
Entropy at 298.15 K (vibrations below 60 cm^-1 counted as 60): 514.3 J/(mol K)
Rotational constants (GHz): 1.631, 0.263, 0.249

**CC(C)C(=O)CCC(N)=O, C7H13NO2**

Vibrational wavenumbers, cm⁻¹: 32, 45, 47, 82, 181, 207, 222, 257, 278, 306, 331, 348, 406, 477, 513, 561, 590, 645, 669, 772, 810, 899, 933, 948, 981, 993, 1036, 1092, 1102, 1125, 1144, 1210, 1215, 1252, 1311, 1327, 1371, 1402, 1413, 1423, 1435, 1448, 1464, 1491, 1496, 1508, 1519, 1633, 1767, 1768, 3032, 3041, 3044, 3044, 3060, 3103, 3116, 3119, 3121, 3127, 3133, 3602, 3738
Zero-point energy: 519.0 kJ/mol
Entropy at 298.15 K (vibrations below 60 cm^-1 counted as 60): 447.3 J/(mol K)
Rotational constants (GHz): 2.493, 0.767, 0.716

**CCC(=O)CCC(=O)C(=O)OC, C8H12O4**

Vibrational wavenumbers, cm⁻¹: 17, 28, 38, 67, 94, 139, 151, 161, 204, 207, 269, 290, 331, 353, 412, 446, 467, 520, 619, 683, 716, 764, 802, 840, 926, 954, 981, 1004, 1033, 1071, 1094, 1120, 1147, 1185, 1204, 1221, 1246, 1298, 1333, 1365, 1402, 1416, 1423, 1441, 1456, 1465, 1481, 1498, 1502, 1506, 1508, 1774, 1779, 1788, 3029, 3048, 3056, 3064, 3066, 3069, 3099, 3113, 3133, 3140, 3152, 3190
Zero-point energy: 510.8 kJ/mol
Entropy at 298.15 K (vibrations below 60 cm^-1 counted as 60): 490.8 J/(mol K)
Rotational constants (GHz): 2.218, 0.407, 0.383

**CCC(=O)CCC(=O)C(C)=O, C8H12O3**

Vibrational wavenumbers, cm⁻¹: 31, 40, 54, 67, 107, 130, 169, 204, 215, 250, 306, 347, 360, 435, 463, 536, 566, 639, 653, 708, 776, 799, 915, 938, 965, 996, 1030, 1035, 1065, 1084, 1119, 1149, 1194, 1236, 1286, 1303, 1363, 1383, 1403, 1407, 1424, 1452, 1464, 1469, 1475, 1482, 1502, 1509, 1758, 1762, 1771, 3031, 3047, 3054, 3057, 3066, 3069, 3093, 3129, 3135, 3139, 3140, 3174
Zero-point energy: 496.0 kJ/mol
Entropy at 298.15 K (vibrations below 60 cm^-1 counted as 60): 471.9 J/(mol K)
Rotational constants (GHz): 1.873, 0.641, 0.581